Computed reaction enthalpies from bond strengths (isolated molecules, 298.15 K, bond dissociation enthalpies in kcal/mol, machine-learned potential, ±0.5 kcal/mol)

CSc1ccoc1 + hydrogen chloride, Cl → Clc1ccoc1 + methanethiol, CS
Broken: C-S in CSc1ccoc1 92.3, Cl-H in hydrogen chloride, Cl 103.0
Formed: C-Cl in Clc1ccoc1 100.6, S-H in methanethiol, CS 86.1
ΔH = 195.3 - 186.7 = 8.6 kcal/mol

CSc1cocc1CN + hydrogen sulfide, S → methanethiol, CS + NCc1cocc1S
Broken: C-S in CSc1cocc1CN 64.2, S-H in hydrogen sulfide, S 90.9
Formed: C-S in methanethiol, CS 74.4, S-H in NCc1cocc1S 78.1
ΔH = 155.1 - 152.5 = 2.6 kcal/mol